**Conformers, computed (gas phase, atoms numbered as in the SMILES, hydrogens last, ±0.1 kcal/mol)**

CC#C/C=C/[C@@H](C=O)SC

conformer  shape                                                   energy above the lowest (kcal/mol)
1          C4-C5-C6-C7 126°; C5-C6-C7-O8 -141°; C5-C6-S9-C10 173°  0.00
2          C4-C5-C6-C7 140°; C5-C6-C7-O8 22°; C5-C6-S9-C10 -55°    0.11
3          C4-C5-C6-C7 -13°; C5-C6-C7-O8 27°; C5-C6-S9-C10 -62°    0.28
4          C4-C5-C6-C7 134°; C5-C6-C7-O8 7°; C5-C6-S9-C10 72°      1.23

CC#C/C=C\[C@@H](C=O)SC

conformer  shape                                                   energy above the lowest (kcal/mol)
1          C4-C5-C6-C7 148°; C5-C6-C7-O8 21°; C5-C6-S9-C10 -54°    0.00
2          C4-C5-C6-C7 131°; C5-C6-C7-O8 -142°; C5-C6-S9-C10 172°  0.40
3          C4-C5-C6-C7 47°; C5-C6-C7-O8 -147°; C5-C6-S9-C10 168°   0.58
4          C4-C5-C6-C7 134°; C5-C6-C7-O8 5°; C5-C6-S9-C10 71°      0.81
5          C4-C5-C6-C7 -31°; C5-C6-C7-O8 137°; C5-C6-S9-C10 -67°   1.89